# Computed conformers (isolated molecules, atoms numbered as in the SMILES, hydrogens last, machine-learned potential, ±0.1 kcal/mol)

## COC(=O)c1c[nH]c(C(=O)Nc2ocnc2/N=N/c2cncs2)c1

conformer: shape, relative energy (kcal/mol)
1: C1-O2-C3-O4 0°; O2-C3-C5-C6 0°; N7-C8-C9-O10 2°; C8-C9-N11-C12 174°; C9-N11-C12-O13 27°, 0.00
2: C1-O2-C3-O4 0°; O2-C3-C5-C6 -180°; N7-C8-C9-O10 1°; C8-C9-N11-C12 -179°; C9-N11-C12-O13 -2°, 0.08
3: C1-O2-C3-O4 0°; O2-C3-C5-C6 179°; N7-C8-C9-O10 -1°; C8-C9-N11-C12 -180°; C9-N11-C12-O13 -7°; hydrogen bond N11-H···N18 2.06 Å, 0.19
4: C1-O2-C3-O4 0°; O2-C3-C5-C6 -180°; N7-C8-C9-O10 0°; C8-C9-N11-C12 -180°; C9-N11-C12-O13 3°, 3.70
5: C1-O2-C3-O4 0°; O2-C3-C5-C6 1°; N7-C8-C9-O10 0°; C8-C9-N11-C12 -176°; C9-N11-C12-O13 -16°, 3.79

## CC(=O)N1CC[C@H]2C[C@H](/C=N/O)CCC[C@@H]2[C@H]1C(C)C

1: C1-C2-N4-C5 4°; C8-C9-C10-N11 -1°; C10-N11-O12-H33 -179°; C16-C17-C18-C19 172°, 0.00
2: C1-C2-N4-C5 178°; C8-C9-C10-N11 113°; C10-N11-O12-H33 180°; C16-C17-C18-C19 173°, 0.47
3: C1-C2-N4-C5 4°; C8-C9-C10-N11 -117°; C10-N11-O12-H33 179°; C16-C17-C18-C19 172°, 0.51
4: C1-C2-N4-C5 178°; C8-C9-C10-N11 -4°; C10-N11-O12-H33 -180°; C16-C17-C18-C19 172°, 0.98
5: C1-C2-N4-C5 -16°; C8-C9-C10-N11 -120°; C10-N11-O12-H33 -179°; C16-C17-C18-C19 68°, 2.87

## CC(=O)N1CC[C@H]2C[C@H](/C=N\O)CCC[C@H]2[C@H]1C(C)C

1: C1-C2-N4-C5 20°; C8-C9-C10-N11 78°; C10-N11-O12-H33 177°; C16-C17-C18-C19 -56°, 0.00
2: C1-C2-N4-C5 -15°; C8-C9-C10-N11 -70°; C10-N11-O12-H33 180°; C16-C17-C18-C19 -55°, 1.52
3: C1-C2-N4-C5 -15°; C8-C9-C10-N11 154°; C10-N11-O12-H33 -179°; C16-C17-C18-C19 175°, 1.66
4: C1-C2-N4-C5 169°; C8-C9-C10-N11 -71°; C10-N11-O12-H33 180°; C16-C17-C18-C19 -56°, 2.72
5: C1-C2-N4-C5 13°; C8-C9-C10-N11 82°; C10-N11-O12-H33 178°; C16-C17-C18-C19 -89°, 3.13